**Acidities, calculated (isolated molecules, 298.15 K, from a machine-learned potential, ±2 kJ/mol)**

**C=CN(C)CC#N**

ion formed: atom, deprotonation enthalpy (kJ/mol)
- C=CN(C)[CH-]C#N: C, 1531.6

**COC(=O)COC(=O)C(N)N(C)C**

- COC(=O)[CH-]OC(=O)C(N)N(C)C: C, 1520.1
- COC(=O)COC(=O)[C-](N)N(C)C: C, 1543.6
- COC(=O)COC(=O)C([NH-])N(C)C: N, 1591.9

**CC(=O)CCON=O**

- CC(=O)[CH-]CON=O: C, 1475.3
- [CH2-]C(=O)CCON=O: C, 1500.4

**O=C(NCC1CC1)c1cccc(F)c1**

- O=C([N-]CC1CC1)c1cccc(F)c1: N, 1454.2

**C=C(C)C=CC1CC1NC(C)=O**

- C=C(C)C=CC1CC1[N-]C(C)=O: N, 1481.2
- C=C(C)C=CC1CC1NC([CH2-])=O: C, 1556.7

**CC(=O)NC(O)C(=O)OCCl**

- CC(=O)[N-]C(O)C(=O)OCCl: N, 1435.1
- CC(=O)N[C-](O)C(=O)OCCl: C, 1458.0
- CC(=O)NC([O-])C(=O)OCCl: O, 1458.8
- [CH2-]C(=O)NC(O)C(=O)OCCl: C, 1508.4

**O=C(O)C([SiH3])C[SiH3]**

- O=C(O)[C-]([SiH3])C[SiH3]: C, 1457.8

**C=C(C)CNC(=O)CC(C)(C)C**

- C=C(C)C[N-]C(=O)CC(C)(C)C: N, 1487.0
- C=C(C)CNC(=O)[CH-]C(C)(C)C: C, 1549.2

**CC(C)N1CCC(C=O)CC1=O**

- CC(C)N1CC[C-](C=O)CC1=O: C, 1486.6
- CC(C)N1CCC(C=O)[CH-]C1=O: C, 1520.2

**CC(=O)CC(=O)c1cccc(C)c1**

- CC(=O)[CH-]C(=O)c1cccc(C)c1: C, 1415.1
- [CH2-]C(=O)CC(=O)c1cccc(C)c1: C, 1493.4